Relaxed molecules, computed positions (Å). Atoms in the order of the SMILES, hydrogens last

FC(F)(F)O/C=C/C=C\C=C/Oc1ccccc1:

atom  x (Å)   y (Å)   z (Å)
F1    7.243   0.134   2.588
C2    6.038   0.179   3.118
F3    5.919   -0.820  3.995
F4    5.915   1.315   3.807
O5    5.141   0.090   2.118
C6    3.810   0.139   2.501
C7    2.859   0.135   1.568
C8    1.455   0.185   1.917
C9    0.426   0.199   1.044
C10   0.538   0.139   -0.396
C11   -0.511  0.245   -1.225
O12   -1.761  0.508   -0.748
C13   -2.831  0.111   -1.511
C14   -4.001  0.847   -1.358
C15   -5.134  0.482   -2.072
C16   -5.100  -0.608  -2.939
C17   -3.927  -1.337  -3.076
C18   -2.785  -0.989  -2.359
H19   3.623   0.175   3.564
H20   3.161   0.100   0.531
H21   1.225   0.226   2.975
H22   -0.579  0.259   1.442
H23   1.503   0.011   -0.863
H24   -0.420  0.187   -2.302
H25   -4.002  1.693   -0.686
H26   -6.043  1.054   -1.955
H27   -5.983  -0.886  -3.495
H28   -3.896  -2.193  -3.736
H29   -1.884  -1.579  -2.442

Angles: F1–C2–F3 109°, F1–C2–F4 109°, F1–C2–O5 108°, F3–C2–F4 107°, F3–C2–O5 112°, F4–C2–O5 112°, C2–O5–C6 116°, O5–C6–C7 119°, C6–C7–C8 122°, C7–C8–C9 126°, C8–C9–C10 126°, C9–C10–C11 123°, C10–C11–O12 121°, C11–O12–C13 118°, O12–C13–C14 116°, O12–C13–C18 123°, C14–C13–C18 121°, C13–C14–C15 119°, C14–C15–C16 120°, C15–C16–C17 120°, C16–C17–C18 121°, C13–C18–C17 119°

C6=C7 E: O5 and C8 on opposite sides
C8=C9 Z: C7 and C10 on the same side
C10=C11 Z: C9 and O12 on the same side

C[S@@](=O)C(=O)CCC(N)=O:

atom  x (Å)   y (Å)   z (Å)
C1    0.453   2.154   1.725
S2    1.949   1.687   0.835
O3    2.666   0.673   1.644
C4    0.979   0.792   -0.466
O5    0.350   1.432   -1.264
C6    1.108   -0.704  -0.431
C7    -0.081  -1.356  -1.107
C8    -1.361  -1.034  -0.357
N9    -2.501  -1.471  -0.947
O10   -1.362  -0.451  0.712
H11   0.777   2.737   2.584
H12   -0.164  2.755   1.061
H13   -0.068  1.250   2.031
H14   2.041   -0.963  -0.937
H15   1.222   -1.017  0.605
H16   0.043   -2.439  -1.134
H17   -0.178  -1.008  -2.136
H18   -2.496  -1.825  -1.884
H19   -3.377  -1.213  -0.531

Angles: C1–S2–O3 108°, C1–S2–C4 92°, O3–S2–C4 108°, S2–C4–O5 119°, S2–C4–C6 115°, O5–C4–C6 126°, C4–C6–C7 111°, C6–C7–C8 110°, C7–C8–N9 115°, C7–C8–O10 122°, N9–C8–O10 122°

C[S@@](=O)[C@H](F)CCCO:

atom  x (Å)   y (Å)   z (Å)
C1    0.097   0.768   2.737
S2    0.688   -0.648  1.813
O3    -0.521  -1.447  1.452
C4    1.155   0.251   0.275
F5    2.055   1.228   0.671
C6    -0.027  0.850   -0.471
C7    -0.216  0.288   -1.880
C8    -0.836  -1.100  -1.894
O9    -0.035  -2.062  -1.234
H10   0.926   1.451   2.907
H11   -0.712  1.250   2.195
H12   -0.268  0.373   3.681
H13   1.694   -0.478  -0.326
H14   -0.946  0.693   0.097
H15   0.156   1.924   -0.512
H16   -0.868  0.959   -2.442
H17   0.744   0.263   -2.399
H18   -1.831  -1.059  -1.441
H19   -0.956  -1.432  -2.925
H20   -0.299  -2.075  -0.304

Angles: C1–S2–O3 106°, C1–S2–C4 97°, O3–S2–C4 105°, S2–C4–F5 106°, S2–C4–C6 114°, F5–C4–C6 112°, C4–C6–C7 114°, C6–C7–C8 113°, C7–C8–O9 113°

C4 [C@H]: H13, F5, C6 anticlockwise seen from S2